Reaction enthalpies from bond strengths, calculated (isolated molecules, 298.15 K, bond dissociation enthalpies in kcal/mol, from a machine-learned potential, ±0.5 kcal/mol)

COCC(=O)C=C(O)F + CCl -> COCC(C)=O + OC(F)=CCl: ΔH 16.3 kcal/mol
  broken: C-C in COCC(=O)C=C(O)F 115.1, C-Cl in CCl 83.6
  formed: C-C in COCC(C)=O 84.7, C-Cl in OC(F)=CCl 97.7